## Enthalpies of isomers (calculated, gas phase, 298.15 K)

### C10H12BF3O4 (±1.2 kJ/mol)

isomer,enthalpy above the lowest of these (kJ/mol)
OB(O)[C@@H](O)[C@@H](O)Cc1ccc(C(F)(F)F)cc1,0.0
OB(O)[C@@H](O)[C@H](O)Cc1ccc(C(F)(F)F)cc1,7.0

### C9H16S (±1.9 kJ/mol)

isomer,enthalpy above the lowest of these (kJ/mol)
C1CC[C@@H]2SCCC[C@H]2C1,0.0
C1CSC[C@@H]2CCC[C@H]2C1,43.9
C=CCS/C=C/C(C)(C)C,154.2

### C12H14O2 (±1 kJ/mol)

isomer,enthalpy above the lowest of these (kJ/mol)
O[C@@H](/C=C/Cc1ccccc1)[C@H]1CO1,0.0
O[C@@H](/C=C/Cc1ccccc1)[C@@H]1CO1,3.2
O[C@@H](/C=C\Cc1ccccc1)[C@H]1CO1,5.5
O[C@@H](/C=C\Cc1ccccc1)[C@@H]1CO1,7.2

### C15H20N6O2 (±1.4 kJ/mol)

isomer,enthalpy above the lowest of these (kJ/mol)
COC(=O)[C@@H]1CCc2nc[nH]c2[C@H]1N(N)CCc1ncccn1,0.0
COC(=O)[C@@H]1CCc2nc[nH]c2[C@@H]1N(N)CCc1ncccn1,8.3

### C6H8N2O2 (±0.8 kJ/mol)

isomer,enthalpy above the lowest of these (kJ/mol)
N#C/C=N/C(=O)CCCO,0.0
N#C/C=N\C(=O)CCCO,2.2

### C12H15NO (±1 kJ/mol)

isomer,enthalpy above the lowest of these (kJ/mol)
C=CC/C(=N\C)c1ccc(OC)cc1,0.0
C=CC/C(=N/C)c1ccc(OC)cc1,7.0

### C6H12N2O3S (±0.9 kJ/mol)

isomer,enthalpy above the lowest of these (kJ/mol)
NS(=O)(=O)[C@@H]1CC[C@@H](/C=N/O)C1,0.0
NS(=O)(=O)[C@@H]1CC[C@H](/C=N/O)C1,0.8
NS(=O)(=O)[C@@H]1CC[C@H](/C=N\O)C1,3.4
NS(=O)(=O)[C@@H]1CC[C@@H](/C=N\O)C1,5.2

### C5H6F2N2S (±1.9 kJ/mol)

isomer,enthalpy above the lowest of these (kJ/mol)
Nc1[nH]c(C(F)F)cc1S,0.0
Cc1c(C(F)F)n[nH]c1S,31.3
CNc1cc(C(F)F)ns1,33.5
NN(c1ccsc1)C(F)F,103.1
C#CCNC(=S)NC(F)F,148.4